Computed electron affinities of radicals (gas phase, 298.15 K, from a machine-learned potential, ±3 kJ/mol):

radical	anion	electron affinity (kJ/mol)
C1=C(Cc2ccccc2)N=C(c2ccccc2)[N]1	c1ccc(Cc2c[n-]c(-c3ccccc3)n2)cc1	257.4